Computed conformers of CS(=O)(=O)C[C@@H](N)CN (gas phase, atoms numbered as in the SMILES, hydrogens last, ±0.004 eV)

{"conformer": "1", "shape": "C1-S2-C5-C6 -176°; S2-C5-C6-N7 79°; C5-C6-N7-H16 -55°; C5-C6-C8-N9 -55°; C6-C8-N9-H20 -176°; hydrogen bond N7-H···O3 2.21 Å", "delta_e_ev": 0.000}
{"conformer": "2", "shape": "C1-S2-C5-C6 -174°; S2-C5-C6-N7 76°; C5-C6-N7-H16 53°; C5-C6-C8-N9 -66°; C6-C8-N9-H20 160°", "delta_e_ev": 0.064}
{"conformer": "3", "shape": "C1-S2-C5-C6 71°; S2-C5-C6-N7 71°; C5-C6-N7-H16 58°; C5-C6-C8-N9 171°; C6-C8-N9-H20 53°; hydrogen bond N7-H···O3 2.23 Å", "delta_e_ev": 0.070}
{"conformer": "4", "shape": "C1-S2-C5-C6 -176°; S2-C5-C6-N7 75°; C5-C6-N7-H16 58°; C5-C6-C8-N9 176°; C6-C8-N9-H20 -71°", "delta_e_ev": 0.076}
{"conformer": "5", "shape": "C1-S2-C5-C6 61°; S2-C5-C6-N7 -72°; C5-C6-N7-H16 -66°; C5-C6-C8-N9 52°; C6-C8-N9-H20 153°; hydrogen bond N9-H···O3 2.24 Å", "delta_e_ev": 0.079}